Vibrations (computed, gas phase, harmonic)

CC(=O)CCC(=O)C[C@@H](O)CC(=O)O, C9H14O5

Vibrational wavenumbers, cm⁻¹: 22, 29, 53, 62, 75, 101, 110, 134, 163, 235, 252, 272, 326, 354, 378, 413, 440, 462, 520, 552, 582, 600, 648, 653, 746, 763, 791, 826, 847, 869, 904, 926, 942, 972, 1002, 1028, 1062, 1085, 1102, 1134, 1186, 1209, 1215, 1241, 1261, 1273, 1286, 1353, 1371, 1382, 1397, 1405, 1410, 1433, 1450, 1455, 1461, 1467, 1472, 1474, 1486, 1748, 1768, 1833, 3023, 3044, 3045, 3051, 3057, 3065, 3094, 3096, 3117, 3119, 3138, 3168, 3558, 3714
Zero-point energy: 144.0 kcal/mol
Entropy at 298.15 K (vibrations below 60 cm^-1 counted as 60): 521.0 J/(mol K)
Rotational constants (GHz): 1.571, 0.290, 0.282

COc1ccc([C@@H]2CCC=C2CCl)cc1, C13H15ClO

Vibrational wavenumbers, cm⁻¹: 26, 38, 66, 76, 102, 130, 170, 193, 233, 264, 288, 314, 351, 412, 425, 438, 487, 549, 590, 622, 647, 657, 729, 741, 774, 822, 828, 837, 844, 874, 920, 925, 942, 958, 978, 989, 1026, 1030, 1072, 1084, 1126, 1167, 1173, 1183, 1195, 1208, 1213, 1235, 1250, 1270, 1279, 1293, 1301, 1326, 1333, 1338, 1363, 1385, 1456, 1480, 1485, 1490, 1506, 1507, 1518, 1554, 1630, 1665, 1697, 3022, 3022, 3028, 3059, 3083, 3088, 3090, 3116, 3156, 3158, 3166, 3176, 3187, 3203, 3220
Zero-point energy: 157.0 kcal/mol
Entropy at 298.15 K (vibrations below 60 cm^-1 counted as 60): 499.7 J/(mol K)
Rotational constants (GHz): 0.898, 0.302, 0.254